Proton affinities, computed (gas phase, 298.15 K, from a machine-learned potential, ±2 kJ/mol)

CC(=O)CN=CCCl:

{"ion_formed": "CC(=O)C[NH+]=CCCl", "atom": "N", "proton_affinity_kj_per_mol": 925.6}
{"ion_formed": "CC(=[OH+])CN=CCCl", "atom": "O", "proton_affinity_kj_per_mol": 862.6}

CC(=O)CN=CCF:

{"ion_formed": "CC(=O)C[NH+]=CCF", "atom": "N", "proton_affinity_kj_per_mol": 924.4}

CC(=O)CN=CCS:

{"ion_formed": "CC(=O)C[NH+]=CCS", "atom": "N", "proton_affinity_kj_per_mol": 931.1}
{"ion_formed": "CC(=O)CN=CC[SH2+]", "atom": "S", "proton_affinity_kj_per_mol": 818.9}

CC(=O)NCC=NCF:

{"ion_formed": "CC(=O)NCC=[NH+]CF", "atom": "N", "proton_affinity_kj_per_mol": 918.9}
{"ion_formed": "CC(=[OH+])NCC=NCF", "atom": "O", "proton_affinity_kj_per_mol": 914.5}

CC(=O)NCC=NCO:

{"ion_formed": "CC(=O)NCC=[NH+]CO", "atom": "N", "proton_affinity_kj_per_mol": 951.0}
{"ion_formed": "CC(=[OH+])NCC=NCO", "atom": "O", "proton_affinity_kj_per_mol": 920.9}

CC(=O)NCC=NCS:

{"ion_formed": "CC(=O)NCC=[NH+]CS", "atom": "N", "proton_affinity_kj_per_mol": 948.4}
{"ion_formed": "CC(=[OH+])NCC=NCS", "atom": "O", "proton_affinity_kj_per_mol": 910.0}
{"ion_formed": "CC(=O)NCC=NC[SH2+]", "atom": "S", "proton_affinity_kj_per_mol": 848.8}

CC(=O)NCN=CCF:

{"ion_formed": "CC(=O)NC[NH+]=CCF", "atom": "N", "proton_affinity_kj_per_mol": 935.7}
{"ion_formed": "CC(=[OH+])NCN=CCF", "atom": "O", "proton_affinity_kj_per_mol": 922.7}

CC(=O)OCC=NCN:

{"ion_formed": "CC(=O)OCC=[NH+]CN", "atom": "N", "proton_affinity_kj_per_mol": 953.8}
{"ion_formed": "CC(=O)OCC=NC[NH3+]", "atom": "N", "proton_affinity_kj_per_mol": 940.4}

CC(=O)OCN=CCO:

{"ion_formed": "CC(=O)OC[NH+]=CCO", "atom": "N", "proton_affinity_kj_per_mol": 932.8}
{"ion_formed": "CC(=O)[OH+]CN=CCO", "atom": "O", "proton_affinity_kj_per_mol": 785.9}

CC(=O)OCN=CCS:

{"ion_formed": "CC(=O)OC[NH+]=CCS", "atom": "N", "proton_affinity_kj_per_mol": 918.0}
{"ion_formed": "CC(=[OH+])OCN=CCS", "atom": "O", "proton_affinity_kj_per_mol": 871.6}
{"ion_formed": "CC(=O)[OH+]CN=CCS", "atom": "O", "proton_affinity_kj_per_mol": 764.5}

CC(C)(C)CC=NCF:

{"ion_formed": "CC(C)(C)CC=[NH+]CF", "atom": "N", "proton_affinity_kj_per_mol": 907.2}

CC(C)(C)CC=NCN:

{"ion_formed": "CC(C)(C)CC=[NH+]CN", "atom": "N", "proton_affinity_kj_per_mol": 966.9}
{"ion_formed": "CC(C)(C)CC=NC[NH3+]", "atom": "N", "proton_affinity_kj_per_mol": 920.8}